Proton affinities (calculated, gas phase, 298.15 K, ±2 kJ/mol)

CSCC(=O)OCCc1ccccc1:

ion formed               atom  proton affinity (kJ/mol)
CSCC(=[OH+])OCCc1ccccc1  O     875.5
C[SH+]CC(=O)OCCc1ccccc1  S     865.4
CSCC(=O)[OH+]CCc1ccccc1  O     806.5

CSCC(=O)OCOC(C)=O:

ion formed             atom  proton affinity (kJ/mol)
CSCC(=[OH+])OCOC(C)=O  O     861.5
CSCC(=O)OCOC(C)=[OH+]  O     858.5
C[SH+]CC(=O)OCOC(C)=O  S     854.1